# Enthalpies of isomers of C10H13NO, calculated (isolated molecules, 298.15 K, machine-learned potential, ±0.01 eV)

| isomer | enthalpy above the lowest of these (eV) |
| --- | --- |
| C=CC[C@@H]1CC[C@@H](CC#N)C1=O | 0.000 |
| C=CC[C@@H]1CC[C@H](CC#N)C1=O | 0.009 |